Conformers (computed, isolated molecules, atoms numbered as in the SMILES, hydrogens last, ±0.1 kcal/mol)

**CS[C@@]1(NC(C)=O)[C@@H](C(C)=O)OCCC[C@]1(C=O)CCO**

conformer: shape | energy above the lowest (kcal/mol)
1: C1-S2-C3-N4 0°; S2-C3-N4-C5 143°; C3-N4-C5-C6 174°; C3-C8-C9-C10 -164°; C15-C16-C17-O18 -173°; hydrogen bond N4-H···O18 2.14 Å | 0.00
2: C1-S2-C3-N4 -72°; S2-C3-N4-C5 157°; C3-N4-C5-C6 -167°; C3-C8-C9-C10 -157°; C15-C16-C17-O18 -10°; hydrogen bond O21-H···O7 1.83 Å | 1.05
3: C1-S2-C3-N4 -28°; S2-C3-N4-C5 -45°; C3-N4-C5-C6 167°; C3-C8-C9-C10 109°; C15-C16-C17-O18 5°; hydrogen bond N4-H···O11 2.06 Å | 4.91
4: C1-S2-C3-N4 -45°; S2-C3-N4-C5 84°; C3-N4-C5-C6 -178°; C3-C8-C9-C10 92°; C15-C16-C17-O18 -36°; hydrogen bond N4-H···O21 1.93 Å | 5.43
5: C1-S2-C3-N4 -37°; S2-C3-N4-C5 152°; C3-N4-C5-C6 -173°; C3-C8-C9-C10 95°; C15-C16-C17-O18 174° | 6.58

**CS[C@@]1(NC(C)=O)[C@H](C(C)=O)OCCC[C@@]1(C=O)CCO**

1: C1-S2-C3-N4 178°; S2-C3-N4-C5 83°; C3-N4-C5-C6 -175°; C3-C8-C9-C10 155°; C15-C16-C17-O18 73°; hydrogen bond N4-H···O21 1.90 Å | 0.00
2: C1-S2-C3-N4 -65°; S2-C3-N4-C5 159°; C3-N4-C5-C6 -174°; C3-C8-C9-C10 -138°; C15-C16-C17-O18 29° | 0.01
3: C1-S2-C3-N4 25°; S2-C3-N4-C5 -79°; C3-N4-C5-C6 177°; C3-C8-C9-C10 139°; C15-C16-C17-O18 26°; hydrogen bond N4-H···O11 1.81 Å; hydrogen bond O21-H···O7 1.96 Å | 0.54
4: C1-S2-C3-N4 -21°; S2-C3-N4-C5 -51°; C3-N4-C5-C6 176°; C3-C8-C9-C10 117°; C15-C16-C17-O18 -10°; hydrogen bond N4-H···O12 2.00 Å | 1.32
5: C1-S2-C3-N4 -53°; S2-C3-N4-C5 -41°; C3-N4-C5-C6 173°; C3-C8-C9-C10 155°; C15-C16-C17-O18 29°; hydrogen bond N4-H···O11 1.80 Å; hydrogen bond O21-H···O7 2.12 Å | 2.13